Calculated positions (Å) and forces (kcal/mol/Å, ±0.2), a distorted molecule. Atoms in the order of the SMILES, hydrogens last

NCC[C@@H](Cl)c1cccs1:

Energy above the relaxed shape: 74.1 kcal/mol

atom  x (Å)   y (Å)   z (Å)   Fx (kcal/mol/Å)  Fy (kcal/mol/Å)  Fz (kcal/mol/Å)
N1    -0.824  2.304   -0.917  -225.4           -231.2           93.8
C2    -0.331  1.966   0.377   36.7             -140.0           5.5
C3    1.165   1.360   0.105   -11.6            36.6             6.1
C4    1.178   0.098   -0.730  -66.6            6.6              -67.3
Cl5   2.871   -0.333  -1.100  -1.2             -3.3             1.6
C6    0.391   -0.971  -0.059  -23.4            -43.2            -55.8
C7    -0.671  -1.722  -0.646  11.6             22.2             54.4
C8    -1.219  -2.703  0.368   -21.4            20.2             -135.9
C9    -0.407  -2.845  1.361   62.5             -19.6            138.3
S10   0.952   -1.610  1.407   -42.9            -40.2            12.3
H11   -1.899  2.469   -0.713  67.8             3.1              -31.7
H12   -0.402  3.004   -1.143  124.8            243.2            -87.6
H13   -0.891  0.942   0.873   24.3             71.1             -32.6
H14   -0.387  2.758   1.058   9.0              23.0             30.4
H15   1.680   1.111   1.057   -4.2             10.9             -11.1
H16   1.759   2.080   -0.508  -6.9             -2.5             20.5
H17   0.587   0.240   -1.830  41.8             -0.6             69.2
H18   -1.106  -1.514  -1.645  8.5              -2.5             21.3
H19   -2.012  -3.374  -0.005  8.4              9.5              21.6
H20   -0.522  -3.543  2.311   8.2              36.6             -52.8